**Enthalpies of homolysis (calculated, isolated molecules, 298.15 K, ±1.8 kJ/mol)**

CN(C=O)CCN

bond: radicals formed; enthalpy of homolysis (kJ/mol)
N-H: CN(C=O)CC[NH] + [H] (hydrogen atom); 415
C-H: CN([CH]CN)C=O + [H] (hydrogen atom); 395
C-N: C[N]C=O + [CH2]CN; 394
C-H: CN([C]=O)CCN + [H] (hydrogen atom); 394
C-N: C[N]CCN + [CH]=O (formyl radical); 389
C-H: [CH2]N(C=O)CCN + [H] (hydrogen atom); 388
C-N: [CH3] (methyl radical) + NCC[N]C=O; 384
C-H: CN(C=O)C[CH]N + [H] (hydrogen atom); 377
C-N: [CH2]CN(C)C=O + [NH2] (amino radical); 363
C-C: [CH2]N(C)C=O + [CH2]N; 318

CN(C=O)CCO

O-H: CN(C=O)CC[O] + [H] (hydrogen atom); 442
C-O: [CH2]CN(C)C=O + [OH] (hydroxyl radical); 402
C-H: CN([C]=O)CCO + [H] (hydrogen atom); 399
C-H: CN([CH]CO)C=O + [H] (hydrogen atom); 398
C-N: C[N]C=O + [CH2]CO; 397
C-H: [CH2]N(C=O)CCO + [H] (hydrogen atom); 392
C-N: C[N]CCO + [CH]=O (formyl radical); 389
C-N: [CH3] (methyl radical) + O=C[N]CCO; 387
C-H: CN(C=O)C[CH]O + [H] (hydrogen atom); 386
C-C: [CH2]N(C)C=O + [CH2]O; 339

CN(C=O)CCc1ccccc1

C-H: CN(C=O)CCc1cc[c]cc1 + [H] (hydrogen atom); 472
C-H: CN(C=O)CCc1c[c]ccc1 + [H] (hydrogen atom); 471
C-H: CN(C=O)CCc1[c]cccc1 + [H] (hydrogen atom); 470
C-C: [CH2]CN(C)C=O + [c]1ccccc1 (phenyl radical); 437
C-H: CN([CH]Cc1ccccc1)C=O + [H] (hydrogen atom); 402
C-N: C[N]C=O + [CH2]Cc1ccccc1; 398
C-N: C[N]CCc1ccccc1 + [CH]=O (formyl radical); 397
C-H: CN([C]=O)CCc1ccccc1 + [H] (hydrogen atom); 395
C-H: [CH2]N(C=O)CCc1ccccc1 + [H] (hydrogen atom); 393
C-N: [CH3] (methyl radical) + O=C[N]CCc1ccccc1; 391
C-H: CN(C=O)C[CH]c1ccccc1 + [H] (hydrogen atom); 378
C-C: [CH2]N(C)C=O + [CH2]c1ccccc1 (benzyl radical); 301

CN(C=O)CN

N-H: CN(C=O)C[NH] + [H] (hydrogen atom); 424
C-H: CN([C]=O)CN + [H] (hydrogen atom); 394
C-N: C[N]CN + [CH]=O (formyl radical); 391
C-H: [CH2]N(C=O)CN + [H] (hydrogen atom); 389
C-H: CN([CH]N)C=O + [H] (hydrogen atom); 388
C-N: [CH3] (methyl radical) + NC[N]C=O; 386
C-N: C[N]C=O + [CH2]N; 372
C-N: [CH2]N(C)C=O + [NH2] (amino radical); 341